Distorted molecules: calculated positions (nm) and forces (kJ/mol/nm, ±9); atoms in the order of the SMILES, hydrogens last

C=C[C@H](N/C=C/c1cccs1)C(N)=O

Energy above the relaxed shape: 60.4 kJ/mol

Positions:
C1 -0.2600 -0.1515 -0.1583
C2 -0.2356 -0.1317 -0.0288
C3 -0.2051 0.0030 0.0299
N4 -0.0813 0.0084 0.1129
C5 0.0371 -0.0003 0.0309
C6 0.1546 0.0492 0.0733
C7 0.2793 0.0401 -0.0001
C8 0.4011 0.0903 0.0384
C9 0.5046 0.0661 -0.0560
C10 0.4605 -0.0025 -0.1652
S11 0.2928 -0.0380 -0.1537
C12 -0.3139 0.0521 0.1263
N13 -0.4405 0.0255 0.0879
O14 -0.2860 0.1150 0.2266
H15 -0.2814 -0.2499 -0.1973
H16 -0.2579 -0.0693 -0.2286
H17 -0.2349 -0.2145 0.0411
H18 -0.2035 0.0768 -0.0516
H19 -0.0840 0.0630 0.1830
H20 0.0300 -0.0505 -0.0650
H21 0.1600 0.0992 0.1693
H22 0.4150 0.1430 0.1317
H23 0.6069 0.0978 -0.0431
H24 0.5165 -0.0343 -0.2514
H25 -0.5157 0.0564 0.1467
H26 -0.4591 -0.0354 0.0104

Forces:
C1 14 63 59
C2 367 6 209
C3 433 588 1325
N4 623 -6077 -9084
C5 -723 681 1796
C6 93 -89 -187
C7 40 2 2
C8 12 22 21
C9 -18 -20 -5
C10 -6 8 5
S11 13 2 3
C12 -157 38 -76
N13 -113 -5 11
O14 -118 -18 -33
H15 -35 -14 7
H16 13 8 -17
H17 -13 -24 -8
H18 121 -15 33
H19 -193 4869 5764
H20 -343 -22 203
H21 3 -6 -24
H22 -4 -10 -20
H23 8 6 0
H24 -2 0 3
H25 -12 -11 -1
H26 -3 18 16

CC(=O)[C@H](CN)CBr

Energy above the relaxed shape: 110.1 kJ/mol

Positions:
C1 -0.2209 0.0126 -0.0476
C2 -0.1068 -0.0825 -0.0473
O3 -0.0878 -0.1605 -0.1250
C4 0.0158 -0.0484 0.0518
C5 0.0518 0.1023 0.0511
N6 0.0842 0.1402 -0.0853
C7 0.1321 -0.1347 0.0308
Br8 0.2760 -0.1076 0.1501
H9 -0.2987 -0.0361 -0.0988
H10 -0.1906 0.1036 -0.0950
H11 -0.2539 0.0364 0.0628
H12 -0.0271 -0.0748 0.1481
H13 0.1257 0.1232 0.1279
H14 -0.0433 0.1596 0.0774
H15 0.0979 0.2400 -0.0852
H16 0.1773 0.1056 -0.1100
H17 0.1675 -0.1098 -0.0768
H18 0.1023 -0.2435 0.0294

Forces:
C1 -551 132 3318
C2 1997 7131 5879
O3 585 -7094 -6523
C4 -2127 1098 1326
C5 -2370 -310 150
N6 980 197 -109
C7 111 -1490 -3587
Br8 515 11 516
H9 -1166 -263 -674
H10 170 472 -305
H11 512 -334 -2057
H12 3 289 568
H13 200 69 -34
H14 1229 -637 -123
H15 -118 369 -223
H16 -382 -82 58
H17 -104 -720 1672
H18 517 1158 147

CC[C@H]1C(=O)OC[C@@H]1C(C)(C)C

Energy above the relaxed shape: 60.6 kJ/mol

Positions:
C1 -0.0205 -0.0745 0.2992
C2 0.0692 -0.1423 0.1904
C3 0.0919 -0.0572 0.0726
C4 0.2003 -0.1200 -0.0186
O5 0.3187 -0.1210 0.0061
O6 0.1419 -0.1702 -0.1247
C7 0.0028 -0.1520 -0.1258
C8 -0.0294 -0.0453 -0.0247
C9 -0.0488 0.0925 -0.0854
C10 0.0716 0.1401 -0.1659
C11 -0.0787 0.1951 0.0246
C12 -0.1711 0.0865 -0.1763
H13 -0.0348 -0.1351 0.3801
H14 0.0206 0.0187 0.3284
H15 -0.1180 -0.0517 0.2543
H16 0.1690 -0.1672 0.2410
H17 0.0239 -0.2375 0.1621
H18 0.1313 0.0397 0.1043
H19 -0.0273 -0.1350 -0.2252
H20 -0.0438 -0.2552 -0.0962
H21 -0.1227 -0.0744 0.0276
H22 0.0571 0.2381 -0.2105
H23 0.0944 0.0686 -0.2506
H24 0.1605 0.1453 -0.1063
H25 -0.1660 0.1645 0.0825
H26 0.0064 0.2076 0.0894
H27 -0.0999 0.2950 -0.0244
H28 -0.1575 0.0270 -0.2606
H29 -0.1942 0.1900 -0.2160
H30 -0.2583 0.0516 -0.1229

Forces:
C1 -35 512 -3374
C2 545 -762 2740
C3 424 660 -1711
C4 320 1188 2062
O5 -788 -329 -627
O6 1122 -775 -1524
C7 -974 -2739 1446
C8 2 -104 1206
C9 -434 729 -189
C10 119 -1130 -1163
C11 -366 778 -967
C12 -346 2362 499
H13 -283 -1513 2026
H14 537 810 382
H15 65 -81 193
H16 -1174 277 -815
H17 20 -71 -39
H18 -136 -49 -62
H19 -273 443 -1098
H20 645 1717 -392
H21 374 287 -189
H22 -248 84 35
H23 -238 711 779
H24 500 45 409
H25 47 102 60
H26 216 103 365
H27 160 -1034 625
H28 313 -1135 -1374
H29 184 -996 479
H30 -301 -89 218